# Conformers, computed (gas phase, atoms numbered as in the SMILES, hydrogens last, ±0.4 kJ/mol)

## C=C[C@H]1[C@H](Br)CN[C@H](Cl)[C@@]1(Br)/C=C\c1ccc(F)s1

conformer: shape | ΔE (kJ/mol)
1: C1-C2-C3-C4 135°; C8-C10-C12-C13 -33°; C12-C13-C14-C15 -55°; C2 on C3 equatorial; Br5 on C4 equatorial; Cl9 on C8 axial; Br11 on C10 equatorial; C12 on C10 axial | 0.00
2: C1-C2-C3-C4 134°; C8-C10-C12-C13 -32°; C12-C13-C14-C15 -64°; C2 on C3 equatorial; Br5 on C4 equatorial; Cl9 on C8 axial; Br11 on C10 equatorial; C12 on C10 axial | 0.10
3: C1-C2-C3-C4 -14°; C8-C10-C12-C13 -36°; C12-C13-C14-C15 -48°; C2 on C3 equatorial; Br5 on C4 equatorial; Cl9 on C8 axial; Br11 on C10 equatorial; C12 on C10 axial | 0.95
4: C1-C2-C3-C4 135°; C8-C10-C12-C13 -30°; C12-C13-C14-C15 110°; C2 on C3 equatorial; Br5 on C4 equatorial; Cl9 on C8 axial; Br11 on C10 equatorial; C12 on C10 axial | 4.30

## C=C[C@H]1[C@@H](Br)N[C@H]2OCCC[C@]21C(=O)Nc1nnno1

1: C1-C2-C3-C4 120°; C11-C12-C13-O14 -100°; C12-C13-N15-C16 -179°; C13-N15-C16-N17 -176° | 0.00
2: C1-C2-C3-C4 124°; C11-C12-C13-O14 104°; C12-C13-N15-C16 178°; C13-N15-C16-N17 175°; N6 on C7 axial; C13 on C12 axial; C3 on C12 equatorial; hydrogen bond N15-H···O8 2.09 Å | 5.20
3: C1-C2-C3-C4 122°; C11-C12-C13-O14 14°; C12-C13-N15-C16 -179°; C13-N15-C16-N17 -179° | 6.37
4: C1-C2-C3-C4 120°; C11-C12-C13-O14 -107°; C12-C13-N15-C16 179°; C13-N15-C16-N17 -168°; N6 on C7 axial; C13 on C12 axial; C3 on C12 equatorial | 9.11

## C=C[C@H]1[C@H](C(=O)N[C@@H]2C[C@@H]3CCNC[C@@H]32)NC[C@]2(OC)SCC[C@H]12

1: C1-C2-C3-C4 127°; C3-C4-C5-O6 86°; C4-C5-N7-C8 -177°; C5-N7-C8-C9 -154°; C17-C18-O19-C20 -62° | 0.00
2: C1-C2-C3-C4 -105°; C3-C4-C5-O6 33°; C4-C5-N7-C8 -176°; C5-N7-C8-C9 171°; C17-C18-O19-C20 177° | 2.74
3: C1-C2-C3-C4 133°; C3-C4-C5-O6 53°; C4-C5-N7-C8 -175°; C5-N7-C8-C9 -147°; C17-C18-O19-C20 -60°; hydrogen bond N7-H···N16 2.12 Å | 7.67
4: C1-C2-C3-C4 130°; C3-C4-C5-O6 60°; C4-C5-N7-C8 -178°; C5-N7-C8-C9 -139°; C17-C18-O19-C20 176°; hydrogen bond N7-H···N16 2.08 Å | 18.61
5: C1-C2-C3-C4 119°; C3-C4-C5-O6 97°; C4-C5-N7-C8 -177°; C5-N7-C8-C9 -178°; C17-C18-O19-C20 -67° | 23.94